# Conformers, calculated (gas phase, atoms numbered as in the SMILES, hydrogens last, ±0.1 kcal/mol)

## O=CCCOc1ccccc1

conformer	shape	relative energy (kcal/mol)
1	O1-C2-C3-C4 0°; C2-C3-C4-O5 180°; C3-C4-O5-C6 -180°; C4-O5-C6-C7 0°	0.00
2	O1-C2-C3-C4 -145°; C2-C3-C4-O5 62°; C3-C4-O5-C6 -178°; C4-O5-C6-C7 0°	0.78
3	O1-C2-C3-C4 125°; C2-C3-C4-O5 65°; C3-C4-O5-C6 -180°; C4-O5-C6-C7 -179°	1.13
4	O1-C2-C3-C4 -3°; C2-C3-C4-O5 -180°; C3-C4-O5-C6 -78°; C4-O5-C6-C7 177°	1.23
5	O1-C2-C3-C4 -115°; C2-C3-C4-O5 -173°; C3-C4-O5-C6 -180°; C4-O5-C6-C7 -179°	1.80

## C#CCSc1nc(C[C@H](CC)C2CCC2)no1

conformer	shape	relative energy (kcal/mol)
1	C2-C3-S4-C5 -76°; C3-S4-C5-N6 -7°; N6-C7-C8-C9 -77°; C7-C8-C9-C10 62°; C8-C9-C10-C11 57°	0.00
2	C2-C3-S4-C5 74°; C3-S4-C5-N6 9°; N6-C7-C8-C9 -51°; C7-C8-C9-C10 -73°; C8-C9-C10-C11 68°	0.25
3	C2-C3-S4-C5 -73°; C3-S4-C5-N6 -9°; N6-C7-C8-C9 82°; C7-C8-C9-C10 -58°; C8-C9-C10-C11 -59°	0.26
4	C2-C3-S4-C5 178°; C3-S4-C5-N6 -1°; N6-C7-C8-C9 -110°; C7-C8-C9-C10 -177°; C8-C9-C10-C11 65°	0.94

## CC(=O)[C@]12C[C@@](NCF)(C(F)(F)F)C[C@H]1NCN2

conformer	shape	relative energy (kcal/mol)
1	C1-C2-C4-C5 -71°; C5-C6-N7-C8 59°; C6-N7-C8-F9 -64°; C5-C6-C10-F11 -61°	0.00
2	C1-C2-C4-C5 -159°; C5-C6-N7-C8 -179°; C6-N7-C8-F9 61°; C5-C6-C10-F11 58°; hydrogen bond N7-H···O3 2.10 Å	1.45
3	C1-C2-C4-C5 -80°; C5-C6-N7-C8 58°; C6-N7-C8-F9 -63°; C5-C6-C10-F11 -61°; hydrogen bond N7-H···O3 2.26 Å	1.50
4	C1-C2-C4-C5 -50°; C5-C6-N7-C8 -143°; C6-N7-C8-F9 -67°; C5-C6-C10-F11 172°	2.35
5	C1-C2-C4-C5 -143°; C5-C6-N7-C8 73°; C6-N7-C8-F9 -60°; C5-C6-C10-F11 63°; hydrogen bond N7-H···O3 2.24 Å	4.74

## CC(=O)[C@]12C[C@@](NCF)(C(F)(F)F)C[C@@H]1NCN2

conformer	shape	relative energy (kcal/mol)
1	C1-C2-C4-C5 -76°; C5-C6-N7-C8 -62°; C6-N7-C8-F9 69°; C5-C6-C10-F11 57°	0.00
2	C1-C2-C4-C5 -75°; C5-C6-N7-C8 -62°; C6-N7-C8-F9 69°; C5-C6-C10-F11 57°; hydrogen bond N16-H···O3 2.29 Å	0.69
3	C1-C2-C4-C5 -160°; C5-C6-N7-C8 180°; C6-N7-C8-F9 57°; C5-C6-C10-F11 -63°; hydrogen bond N7-H···O3 2.01 Å	1.78
4	C1-C2-C4-C5 -149°; C5-C6-N7-C8 72°; C6-N7-C8-F9 -60°; C5-C6-C10-F11 -175°; hydrogen bond N7-H···O3 2.04 Å	1.98
5	C1-C2-C4-C5 -90°; C5-C6-N7-C8 170°; C6-N7-C8-F9 58°; C5-C6-C10-F11 176°	2.81

## CC(=O)[C@H]1COC(=O)[C@@H]1N

conformer	shape	relative energy (kcal/mol)
1	C1-C2-C4-C5 160°; C7-C9-N10-H18 -50°	0.00
2	C1-C2-C4-C5 85°; C7-C9-N10-H18 150°	0.69
3	C1-C2-C4-C5 167°; C7-C9-N10-H18 54°	3.28
4	C1-C2-C4-C5 64°; C7-C9-N10-H18 -59°	3.74

## COc1cccc(C(=O)CC(C)(C)C)c1

conformer	shape	relative energy (kcal/mol)
1	C1-O2-C3-C4 180°; C6-C7-C8-O9 -180°; C7-C8-C10-C11 180°; C8-C10-C11-C12 -180°	0.00
2	C1-O2-C3-C4 178°; C6-C7-C8-O9 178°; C7-C8-C10-C11 -179°; C8-C10-C11-C12 -63°	0.03
3	C1-O2-C3-C4 -179°; C6-C7-C8-O9 175°; C7-C8-C10-C11 -98°; C8-C10-C11-C12 58°	0.16
4	C1-O2-C3-C4 0°; C6-C7-C8-O9 0°; C7-C8-C10-C11 -180°; C8-C10-C11-C12 62°	0.82
5	C1-O2-C3-C4 180°; C6-C7-C8-O9 0°; C7-C8-C10-C11 180°; C8-C10-C11-C12 -180°	0.95